**Calculated dissociation curves (isolated molecules, molecules kept rigid in the shapes that they have in contact, zero with the same shapes far apart, ±0.4 kJ/mol)**

C#C[C@@](C)(N)O and water (O), N···H

distance (Å)	energy (kJ/mol)
1.58	-16
1.78	-38
1.98	-43
2.18	-40
2.38	-34
2.68	-25
2.98	-18
3.48	-9
3.98	-5
4.98	-2
5.98	-1
7.98	0

tetrahydrofuran (C1CCOC1) and 2-hydroxypyridine (Oc1ccccn1), O···H

distance (Å)	energy (kJ/mol)
1.34	-6
1.54	-37
1.74	-43
1.94	-40
2.14	-34
2.44	-24
2.74	-17
3.24	-9
3.74	-5
4.74	-2
5.74	-1
7.74	0

O=C(CO)CS and fluoroform (FC(F)F), O···C

distance (Å)	energy (kJ/mol)
2.66	-9
2.86	-18
3.06	-20
3.26	-18
3.46	-16
3.76	-13
4.06	-9
4.56	-6
5.06	-4
6.06	-1
7.06	-1
9.06	0

ClC1=CCC1 and hydrogen bromide (Br), C···Br

distance (Å)	energy (kJ/mol)
3.37	-6
3.57	-13
3.77	-15
3.97	-14
4.17	-12
4.47	-9
4.77	-6
5.27	-3
5.77	-2
6.77	-1
7.77	0
9.77	0

C=C/C=N/OC and acetamide (CC(N)=O), O···H

distance (Å)	energy (kJ/mol)
1.63	-11
1.83	-28
2.03	-31
2.23	-29
2.43	-26
2.73	-19
3.03	-14
3.53	-9
4.03	-6
5.03	-2
6.03	-1
8.03	0

fluoride ([F-]) and cyclohexane (C1CCCCC1), F···H

distance (Å)	energy (kJ/mol)
1.58	-46
1.78	-59
1.98	-62
2.18	-60
2.38	-56
2.68	-48
2.98	-39
3.48	-27
3.98	-19
4.98	-10
5.98	-5
7.98	-1